Enthalpies of isomers (calculated, gas phase, 298.15 K)

C6H11F2NO (±1.9 kJ/mol):

| isomer | enthalpy above the lowest of these (kJ/mol) |
| --- | --- |
| ON[C@@H]1CCC[C@H]1C(F)F | 64 |
| C[C@@H]1C[C@H](NO)[C@H]1C(F)F | 128 |
| N[C@@H]1[C@@H](CO)C[C@H]1C(F)F | 0 |

C8H12O (±0.8 kJ/mol):

| isomer | enthalpy above the lowest of these (kJ/mol) |
| --- | --- |
| C=C(C)/C=C\C(=O)CC | 26 |
| C=C(C)/C=C/C(=O)CC | 0 |

C7H15NO3S (±0.9 kJ/mol):

| isomer | enthalpy above the lowest of these (kJ/mol) |
| --- | --- |
| CO/C(CCCO)=N/C[S@@](C)=O | 0 |
| CO/C(CCCO)=N\C[S@@](C)=O | 0 |